# C2H2 inside fullerenes (errors not measured), computed

cage,energy of entering the empty cage (kcal/mol)
C60,0.9
C70,-15.9
C80 (isomer 2),-15.5
C80 (isomer 4),-15.0

---

# CH4 inside fullerenes (errors not measured)

cage            energy of entering the empty cage (kJ/mol)
C60             -41
C70             -52
C80 (isomer 2)  -51
C80 (isomer 4)  -46

---

# Guests in C70 (errors not measured)

guest  energy of entering the empty cage (kJ/mol)
Ar     -44
Br2    -56
C2H2   -67
CH4    -52
CO     -54
CO2    -67
Cl2    -80
H2     -22
H2O    -49
H2S    -69
HCN    -70
HCl    -64
HF     -35
He     -7
N2     -51
NH3    -56
Ne     -14
SO2    -75

---

# Ne inside fullerenes (errors not measured)

cage            energy of entering the empty cage (eV)
C50             −0.08
C60             −0.17
C70             −0.14
C80 (isomer 2)  −0.12
C80 (isomer 4)  −0.11